## Conformers (computed, isolated molecules, atoms numbered as in the SMILES, hydrogens last, machine-learned potential, ±0.4 kJ/mol)

### CCc1nc(C(=O)OC)cc2cc(OC(=O)c3csnn3)ccc12

{"conformer": "1", "shape": "C1-C2-C3-N4 -98°; N4-C5-C6-O7 180°; C5-C6-O8-C9 -180°; C12-C13-O14-C15 124°; C13-O14-C15-O16 -1°", "energy_above_the_lowest_kj_per_mol": 0.0}
{"conformer": "2", "shape": "C1-C2-C3-N4 97°; N4-C5-C6-O7 -179°; C5-C6-O8-C9 -180°; C12-C13-O14-C15 123°; C13-O14-C15-O16 -1°", "energy_above_the_lowest_kj_per_mol": 0.1}
{"conformer": "3", "shape": "C1-C2-C3-N4 96°; N4-C5-C6-O7 178°; C5-C6-O8-C9 -180°; C12-C13-O14-C15 50°; C13-O14-C15-O16 0°", "energy_above_the_lowest_kj_per_mol": 0.7}
{"conformer": "4", "shape": "C1-C2-C3-N4 -1°; N4-C5-C6-O7 -180°; C5-C6-O8-C9 180°; C12-C13-O14-C15 81°; C13-O14-C15-O16 1°", "energy_above_the_lowest_kj_per_mol": 1.4}
{"conformer": "5", "shape": "C1-C2-C3-N4 1°; N4-C5-C6-O7 -180°; C5-C6-O8-C9 -180°; C12-C13-O14-C15 -124°; C13-O14-C15-O16 1°", "energy_above_the_lowest_kj_per_mol": 3.1}

### O=C(CCCO)O/N=C/C(F)(F)F

{"conformer": "1", "shape": "O1-C2-C3-C4 29°; C2-C3-C4-C5 77°; C3-C4-C5-O6 -50°; C4-C5-O6-H20 -57°; O1-C2-O7-N8 4°", "energy_above_the_lowest_kj_per_mol": 0.0}
{"conformer": "2", "shape": "O1-C2-C3-C4 11°; C2-C3-C4-C5 70°; C3-C4-C5-O6 60°; C4-C5-O6-H20 -177°; O1-C2-O7-N8 1°", "energy_above_the_lowest_kj_per_mol": 0.9}
{"conformer": "3", "shape": "O1-C2-C3-C4 -14°; C2-C3-C4-C5 -69°; C3-C4-C5-O6 -60°; C4-C5-O6-H20 175°; O1-C2-O7-N8 -2°", "energy_above_the_lowest_kj_per_mol": 0.9}
{"conformer": "4", "shape": "O1-C2-C3-C4 79°; C2-C3-C4-C5 -50°; C3-C4-C5-O6 -50°; C4-C5-O6-H20 83°; O1-C2-O7-N8 -1°; hydrogen bond O6-H···O1 2.22 Å", "energy_above_the_lowest_kj_per_mol": 1.4}
{"conformer": "5", "shape": "O1-C2-C3-C4 -10°; C2-C3-C4-C5 178°; C3-C4-C5-O6 60°; C4-C5-O6-H20 179°; O1-C2-O7-N8 -3°", "energy_above_the_lowest_kj_per_mol": 3.4}